A distorted molecule: calculated positions (Å), displacements from the relaxed shape (Å), forces (eV/Å, ±0.009) and work on the way back, half of force times distance (eV); atoms in the order of the SMILES, hydrogens last

Fc1ccc(-c2ncccn2)cc1:

atom x y z dx dy dz Fx Fy Fz work
F1 3.515 1.508 2.704 0.000 0.000 0.000 0.004 0.232 0.137 0.000
C2 2.505 1.073 1.933 0.000 0.000 0.000 1.099 0.773 1.020 0.000
C3 2.632 -0.148 1.297 0.000 0.000 0.000 5.015 3.540 4.643 0.000
C4 1.565 -0.306 0.653 -0.020 0.285 0.153 0.006 -13.327 -7.669 2.486
C5 0.433 0.183 0.345 0.000 0.000 0.000 -4.814 4.820 0.272 0.000
C6 -0.675 -0.291 -0.513 0.000 0.000 0.000 0.283 -0.592 -0.203 0.000
N7 -0.517 -1.474 -1.121 0.000 0.000 0.000 0.029 0.124 0.085 0.000
C8 -1.518 -1.887 -1.895 0.000 0.000 0.000 0.003 -0.007 0.006 0.000
C9 -2.674 -1.144 -2.077 0.000 0.000 0.000 0.016 0.032 0.020 0.000
C10 -2.736 0.066 -1.402 0.000 0.000 0.000 0.012 -0.020 0.002 0.000
N11 -1.750 0.501 -0.622 0.000 0.000 0.000 0.169 0.038 0.109 0.000
C12 0.338 1.410 1.005 0.000 0.000 0.000 -1.187 1.192 0.070 0.000
C13 1.377 1.864 1.805 0.000 0.000 0.000 -0.078 0.145 0.033 0.000
H14 3.530 -0.730 1.428 0.000 0.000 0.000 -0.307 -0.293 -0.328 0.000
H15 1.651 -1.537 -0.012 0.000 0.000 0.000 -0.254 3.213 1.717 0.000
H16 -1.382 -2.843 -2.383 0.000 0.000 0.000 0.001 -0.010 -0.005 0.000
H17 -3.479 -1.486 -2.708 0.000 0.000 0.000 -0.008 -0.005 -0.006 0.000
H18 -3.601 0.712 -1.487 0.000 0.000 0.000 0.020 -0.007 0.009 0.000
H19 -0.556 2.003 0.882 0.000 0.000 0.000 -0.015 0.193 0.104 0.000
H20 1.325 2.810 2.322 0.000 0.000 0.000 0.007 -0.039 -0.015 0.000

Sum of the work: 2.486 eV. Energy above the relaxed shape: 2.883 eV